Reaction enthalpies from bond strengths, computed (isolated molecules, 298.15 K, bond dissociation enthalpies in kJ/mol, ±3 kJ/mol):

COC(=O)c1c[nH]c2cc(C3CC3)ccc12 + O -> Oc1c[nH]c2cc(C3CC3)ccc12 + COC=O: ΔH 99.0 kJ/mol
  broken: C-C in COC(=O)c1c[nH]c2cc(C3CC3)ccc12 490.1, O-H in O 496.4
  formed: C-O in Oc1c[nH]c2cc(C3CC3)ccc12 471.6, C-H in COC=O 415.9